# Tautomeric equilibria, computed (isolated molecules, 298.15 K, ±0.016 eV)

| tautomer A | tautomer B | ΔH (A to B) (eV) | ΔG (A to B) (eV) |
| --- | --- | --- | --- |
| NCC(O)C(=O)CBr | NC=C(O)C(O)CBr | 0.239 | 0.234 |
| NCC(O)C(=O)CBr | NCC(O)C(O)=CBr | 0.355 | 0.362 |
| NCC(O)C(=O)CBr | NCC(O)=C(O)CBr | 0.276 | 0.271 |
| NCC(O)C(=O)CBr | NCC(=O)C(O)CBr | 0.032 | 0.043 |
| CC(=O)N(C)CC1CC1 | C=C(O)N(C)CC1CC1 | 1.039 | 1.070 |
| C#CC(O)C(=O)OCO | C#CC(O)=C(O)OCO | 0.892 | 0.889 |
| C#CC(O)C(=O)OCO | C#CC(=O)C(O)OCO | 0.591 | 0.574 |